## Calculated conformers (gas phase, atoms numbered as in the SMILES, hydrogens last, from a machine-learned potential, ±0.4 kJ/mol)

### C=CN1[C@](Cl)(N(C)CC(=O)OC)[C@@H](Cl)CC[C@@]1(S)Cl

conformer: shape | relative energy (kJ/mol)
1: C1-C2-N3-C4 -78°; N3-C4-N6-C7 -170°; C4-N6-C8-C9 -153°; N6-C8-C9-O10 0°; C8-C9-O11-C12 -179° | 0.0
2: C1-C2-N3-C4 123°; N3-C4-N6-C7 97°; C4-N6-C8-C9 -122°; N6-C8-C9-O10 -86°; C8-C9-O11-C12 -172° | 1.2
3: C1-C2-N3-C4 163°; N3-C4-N6-C7 -68°; C4-N6-C8-C9 -94°; N6-C8-C9-O10 -15°; C8-C9-O11-C12 178° | 5.6
4: C1-C2-N3-C4 139°; N3-C4-N6-C7 -172°; C4-N6-C8-C9 -157°; N6-C8-C9-O10 -172°; C8-C9-O11-C12 176° | 12.1
5: C1-C2-N3-C4 -149°; N3-C4-N6-C7 68°; C4-N6-C8-C9 84°; N6-C8-C9-O10 7°; C8-C9-O11-C12 -179° | 13.9

### OC[C@H]1CCC[C@H](Cl)CN1

1: H11-O1-C2-C3 41°; O1-C2-C3-C4 177°; hydrogen bond O1-H···N10 2.20 Å | 0.0
2: H11-O1-C2-C3 174°; O1-C2-C3-C4 177°; hydrogen bond N10-H···O1 2.25 Å | 6.6
3: H11-O1-C2-C3 -70°; O1-C2-C3-C4 179° | 6.7
4: H11-O1-C2-C3 -48°; O1-C2-C3-C4 -66°; hydrogen bond O1-H···N10 2.24 Å | 8.0
5: H11-O1-C2-C3 -46°; O1-C2-C3-C4 -63° | 8.5

### OC[C@H]1CCC[C@@H](Cl)CN1

1: H11-O1-C2-C3 42°; O1-C2-C3-C4 177°; hydrogen bond O1-H···N10 2.22 Å | 0.0
2: H11-O1-C2-C3 40°; O1-C2-C3-C4 -177°; hydrogen bond O1-H···N10 2.16 Å | 1.4
3: H11-O1-C2-C3 -65°; O1-C2-C3-C4 -74° | 8.5
4: H11-O1-C2-C3 -68°; O1-C2-C3-C4 -177°; hydrogen bond N10-H···O1 2.30 Å | 13.9
5: H11-O1-C2-C3 177°; O1-C2-C3-C4 53° | 14.8

### COc1ncc2c(n1)[C@](C=O)([N+](=O)[O-])CC2

1: C1-O2-C3-N4 -179°; C7-C9-C10-O11 104°; C7-C9-N12-O13 -41° | 0.0
2: C1-O2-C3-N4 -179°; C7-C9-C10-O11 110°; C7-C9-N12-O13 -51° | 0.5
3: C1-O2-C3-N4 -1°; C7-C9-C10-O11 109°; C7-C9-N12-O13 -51° | 0.8
4: C1-O2-C3-N4 -180°; C7-C9-C10-O11 26°; C7-C9-N12-O13 99° | 7.0

### COC(=O)c1ccc(C(C)=O)c(NN)n1

1: C1-O2-C3-O4 0°; O2-C3-C5-C6 -177°; C7-C8-C9-C10 0°; C8-C12-N13-N14 -179°; C12-N13-N14-H25 -59°; hydrogen bond N13-H···O11 1.91 Å | 0.0
2: C1-O2-C3-O4 0°; O2-C3-C5-C6 1°; C7-C8-C9-C10 0°; C8-C12-N13-N14 180°; C12-N13-N14-H25 -55°; hydrogen bond N13-H···O11 1.91 Å | 3.6
3: C1-O2-C3-O4 1°; O2-C3-C5-C6 -177°; C7-C8-C9-C10 -154°; C8-C12-N13-N14 170°; C12-N13-N14-H25 -24° | 27.0

### CC(C)C[C@H]1OCC[C@H](/C=C/[C@@]2(Br)OCC[C@H]2F)O1

1: C1-C2-C4-C5 170°; C2-C4-C5-O6 173°; C8-C9-C10-C11 -124°; C10-C11-C12-Br13 -115° | 0.0
2: C1-C2-C4-C5 63°; C2-C4-C5-O6 -76°; C8-C9-C10-C11 -141°; C10-C11-C12-Br13 99°; C4 on C5 equatorial; C10 on C9 axial | 0.5
3: C1-C2-C4-C5 -60°; C2-C4-C5-O6 -174°; C8-C9-C10-C11 -113°; C10-C11-C12-Br13 -119° | 2.7
4: C1-C2-C4-C5 63°; C2-C4-C5-O6 63°; C8-C9-C10-C11 -113°; C10-C11-C12-Br13 -118° | 4.3
5: C1-C2-C4-C5 -176°; C2-C4-C5-O6 160°; C8-C9-C10-C11 -117°; C10-C11-C12-Br13 -120° | 8.0